Calculated enthalpies of isomers (gas phase, 298.15 K, machine-learned potential, ±0.013 eV)

C11H17N5O4

isomer,enthalpy above the lowest of these (eV)
COC(=O)[C@]1(Cc2cnn[nH]2)CN[C@H](N)C[C@@H]1C(=O)O,0.119
COC(=O)[C@]1(Cc2cnn[nH]2)CN[C@@H](N)C[C@@H]1C(=O)O,0.092
COC(=O)[C@]1(Cc2cnn[nH]2)CN[C@H](N)C[C@H]1C(=O)O,0.078
COC(=O)[C@]1(Cc2cnn[nH]2)CN[C@@H](N)C[C@H]1C(=O)O,0.000

C8H10O2

isomer,enthalpy above the lowest of these (eV)
C#C[C@H](O)/C=C\C(=O)CC,0.002
C#C[C@H](O)/C=C/C(=O)CC,0.000

C13H23BN4O3S2

isomer,enthalpy above the lowest of these (eV)
CC(C)(C)[C@]12CC[C@](CO)(NCOB(O)Sc3nnns3)[C@H]1C2,0.080
CC(C)(C)[C@]12CC[C@@](CO)(NCOB(O)Sc3nnns3)[C@H]1C2,0.000